Molecules in contact (calculated, gas phase, best geometry found, against the relaxed molecules far apart, ±0.4 kJ/mol)

pair: binding energy (kJ/mol), closest contact
- COC1CCC1 with methane (C): 6.6, O···H 2.53 Å
- CC(=O)Br with methanethiol (CS): 18.6, O···H 2.74 Å
- C#C/C(C)=C/[SiH3] with formamide (NC=O): 19.7, H···O 2.29 Å
- C=C(C)C#[N+][O-] with N-methylacetamide (CNC(C)=O): 33.7, H···O 2.34 Å
- O=CCO[SiH3] with 2-pyridone (O=c1cccc[nH]1): 35.1, O···H 1.98 Å
- acetamide (CC(N)=O) with benzonitrile (N#Cc1ccccc1): 35.6, H···N 2.10 Å
- COCS with hydrogen fluoride (F): 40.6, O···H 1.66 Å
- guanidinium (NC(N)=[NH2+]) with methylphosphine (CP): 53.7, H···P 2.61 Å

21
COC1CCC1 and C, binding energy 6.6 kJ/mol
C -1.91 0.89 0.69
O -1.07 0.58 -0.40
C 0.27 0.49 -0.00
C 1.05 1.79 0.31
C 2.25 1.15 -0.43
C 1.25 0.20 -1.13
H -2.93 0.94 0.31
H -1.65 1.86 1.13
H -1.85 0.12 1.47
H 0.37 -0.23 0.82
H 1.17 2.09 1.34
H 0.62 2.61 -0.27
H 2.90 0.62 0.25
H 2.85 1.80 -1.06
H 0.88 0.64 -2.06
H 1.54 -0.83 -1.31
C -1.15 -2.94 0.07
H -2.03 -3.18 0.66
H -1.05 -3.66 -0.74
H -1.24 -1.94 -0.34
H -0.26 -2.99 0.70

13
CC(=O)Br and CS, binding energy 18.6 kJ/mol
C -1.97 1.03 0.20
C -1.34 -0.04 -0.63
O -0.76 0.07 -1.65
Br -1.59 -1.83 0.18
H -1.82 1.99 -0.29
H -3.03 0.82 0.31
H -1.50 1.03 1.18
C 2.17 -0.55 -0.35
S 1.61 0.34 1.12
H 3.12 -1.05 -0.16
H 2.30 0.19 -1.12
H 1.42 -1.27 -0.68
H 1.38 -0.73 1.89

20
C#C/C(C)=C/[SiH3] and NC=O, binding energy 19.7 kJ/mol
C -0.28 -1.86 0.17
C -0.00 -0.84 -0.42
C 0.33 0.37 -1.11
C 0.19 1.62 -0.29
C 0.74 0.35 -2.39
Si 1.22 1.85 -3.39
H -0.54 -2.73 0.74
H 0.85 1.58 0.58
H -0.83 1.73 0.07
H 0.45 2.51 -0.87
H 0.80 -0.63 -2.87
H 2.34 2.57 -2.76
H 1.63 1.41 -4.73
H 0.09 2.79 -3.51
N -1.05 -1.12 3.29
C -1.28 -2.42 3.62
O -1.18 -3.35 2.84
H -0.78 -0.88 2.36
H -1.14 -0.41 3.99
H -1.56 -2.55 4.67